**Vibrations of O=Cc1ccc2[nH]cnc2c1/N=N/[C@@H]1CS[C@@H]2CCCC[C@H]12, C16H18N4OS (calculated, isolated molecules, harmonic)**

Frequencies (harmonic, cm-1): 17, 35, 48, 76, 82, 104, 117, 160, 162, 170, 215, 224, 253, 270, 280, 331, 337, 342, 377, 383, 439, 458, 470, 473, 486, 526, 558, 588, 601, 645, 654, 660, 698, 731, 758, 774, 792, 797, 812, 821, 847, 871, 877, 899, 926, 931, 939, 973, 977, 984, 1004, 1023, 1059, 1064, 1073, 1086, 1102, 1104, 1113, 1121, 1153, 1171, 1176, 1224, 1234, 1236, 1246, 1261, 1267, 1297, 1300, 1317, 1333, 1342, 1350, 1361, 1364, 1374, 1378, 1391, 1400, 1413, 1415, 1423, 1474, 1485, 1490, 1495, 1502, 1506, 1517, 1534, 1572, 1631, 1657, 1741, 3000, 3012, 3016, 3025, 3038, 3039, 3043, 3051, 3071, 3072, 3076, 3086, 3102, 3128, 3197, 3212, 3254, 3676
Zero-point energy: 854.3 kJ/mol
Entropy at 298.15 K (vibrations below 60 cm^-1 counted as 60): 583.3 J/(mol K)
Rotational constants (GHz): 0.475, 0.149, 0.118